## Geometry, calculated (isolated molecules, Å, at the energy minimum)

26
C10H13NO2
C 0.4270 -1.2011 2.1142
H 0.7702 -0.9416 4.2209
H -3.2204 1.8854 -1.3708
H 0.8152 -2.6154 3.6813
C -0.4156 -1.1749 -0.1616
H -1.7522 2.7487 -0.9836
H 0.1757 1.7396 -3.2289
C -0.0170 1.3695 -2.2211
H -0.7293 -1.7864 3.8285
H 0.5667 1.9939 -0.4833
O 0.3860 2.4022 -1.3377
C 0.3125 -1.6577 3.5407
H -1.1722 -1.4619 -0.8797
C 0.7717 0.0759 -2.0070
C 1.6299 -0.0417 0.3606
H 2.2662 -0.1390 2.4062
H 0.3767 -0.6689 -2.6952
H 1.8134 0.2686 -2.2623
C 1.5076 -0.4315 1.6915
N -2.2211 1.9638 -1.3947
H -1.3781 -2.1646 1.4724
O -2.0208 0.1688 -2.7658
C -1.5212 1.0976 -2.1553
H 2.4887 0.5414 0.0501
C -0.5302 -1.5655 1.1658
C 0.6707 -0.4052 -0.5853
SMILES: Cc1ccc(C[C@H](O)C(N)=O)cc1

18
C5H8ClN3S
C -0.0885 0.5765 0.5918
H 1.8948 0.1526 -0.1457
S 0.0273 -3.5044 -1.6582
H -2.2033 0.8628 0.9384
N 0.8973 -2.3434 0.2624
N 0.6149 -3.5486 -0.1112
H -1.8271 -0.5299 -0.0733
C -1.5435 0.4974 0.1521
H -1.7106 1.0983 -0.7411
H 1.3347 2.0109 1.3677
C 0.6265 -1.4264 -0.7240
C 0.3133 1.9836 0.9974
N 0.1365 -1.9026 -1.8533
H -0.3564 2.3747 1.7582
H 0.7333 0.5640 -1.4109
H 0.0405 -0.0302 1.4940
Cl 0.2478 3.1410 -0.3687
C 0.8624 0.0234 -0.4757
SMILES: C[C@H](CCl)Cc1nnsn1

34
C12H18N4
H -0.4795 0.5659 0.1035
C -2.4823 2.2331 1.0738
N 0.1657 -4.9161 -2.1473
H 1.4479 -4.7607 -0.5103
H -1.6568 3.3873 2.6857
N 1.6084 1.2163 -1.4560
C 1.3583 -4.3595 -1.5198
C 1.4836 -0.1770 -1.3954
H 1.1147 3.0345 -0.7806
C 1.3146 -0.8832 -2.5973
H 0.7281 2.7404 1.8580
H -2.8632 1.2204 0.9124
C 1.5811 -2.1492 -0.2880
H -0.3684 1.5520 3.7287
N 1.2566 -2.2042 -2.6348
C -1.9568 2.3515 2.4997
H 0.0672 -4.5086 -3.0692
H -2.7463 2.1168 3.2147
H -1.0565 3.5613 0.1630
C -0.1758 1.6021 0.2675
H -0.6567 -4.6377 -1.6267
C -1.3829 2.5212 0.0575
H 1.7001 -2.6728 0.6525
C 0.3487 1.7243 1.7040
H 1.1844 1.0378 1.8353
H 2.2248 -4.7099 -2.0822
C -0.7556 1.4380 2.7154
N 1.6174 -0.8116 -0.2351
C 1.3997 -2.8547 -1.4679
H 1.2280 -0.3435 -3.5308
H -3.3198 2.9145 0.9185
H -1.7644 2.4092 -0.9593
H -1.0716 0.3956 2.6115
C 0.9070 1.9665 -0.7009
SMILES: NCc1cnc(/N=C\C2CCCCC2)cn1

16
C3H6FNO4S
O 1.0490 -0.6186 -1.8594
H 1.1979 -0.9035 1.0440
C -0.8262 -0.9526 0.3579
N -1.2712 -1.6195 1.6438
O -2.2181 -1.1533 2.2383
S 1.2290 0.3945 -0.8624
H -0.7375 1.5075 -1.5385
H 0.3034 0.6111 1.3246
O -0.5905 -2.5767 1.9735
H 0.3262 2.5424 -0.5233
C 0.2824 1.8079 -1.3223
H -0.7070 -1.7486 -0.3717
O 2.5368 0.8342 -0.4888
C 0.4597 -0.2157 0.6330
H 0.7675 2.1941 -2.2160
F -1.8013 -0.1033 -0.0327
SMILES: CS(=O)(=O)C[C@H](F)[N+](=O)[O-]